# Computed reaction energies (gas phase, 298.15 K, from a machine-learned potential, ±3 kJ/mol)

| reaction | ΔH (kJ/mol) |
| --- | --- |
| O=[N+]([O-])CNC(Cl)Cc1ccccc1 + hydrogen chloride, Cl -> O=[N+]([O-])CNCCc1ccccc1 + chlorine, ClCl | 133.7 |
| NCNCCc1ccccc1 + 2 water, O -> O=[N+]([O-])CNCCc1ccccc1 + 3 hydrogen, [H][H] | 423.4 |
| O=[N+]([O-])CNCCc1cccc(Cl)c1 + hydrogen chloride, Cl -> O=[N+]([O-])CNCCc1ccccc1 + chlorine, ClCl | 123.3 |
| O=[N+]([O-])CNCCc1ccccc1[N+](=O)[O-] + water, O -> O=[N+]([O-])CNCCc1ccccc1 + nitric acid, O[N+](=O)[O-] | 112.5 |
| O=C(CC(O)Cl)OCF + hydrogen chloride, Cl -> O=C(CCO)OCF + chlorine, ClCl | 138.8 |
| O=C(CCO)OC(F)Cl + hydrogen chloride, Cl -> O=C(CCO)OCF + chlorine, ClCl | 118.3 |
| O=C(O)CCO + OCF -> O=C(CCO)OCF + water, O | 2.0 |
| CC(=O)OCF + ethanol, CCO -> O=C(CCO)OCF + methane, C | -16.9 |